Bond dissociation enthalpies, calculated (gas phase, 298.15 K, ±2 kJ/mol)

CC(N)C(=O)NCS(C)(=O)=O

{"bond": "C-S", "radicals_formed": "[CH2]NC(=O)C(C)N + C[S](=O)=O", "bond_dissociation_enthalpy_kj_per_mol": 276.2}
{"bond": "C-S", "radicals_formed": "CC(N)C(=O)NC[S](=O)=O + [CH3]", "bond_dissociation_enthalpy_kj_per_mol": 300.5}
{"bond": "C-C", "radicals_formed": "[CH3] + CS(=O)(=O)CNC(=O)[CH]N", "bond_dissociation_enthalpy_kj_per_mol": 323.9}
{"bond": "C-H", "radicals_formed": "C[C](N)C(=O)NCS(C)(=O)=O + [H]", "bond_dissociation_enthalpy_kj_per_mol": 341.6}
{"bond": "C-N", "radicals_formed": "C[CH]C(=O)NCS(C)(=O)=O + [NH2]", "bond_dissociation_enthalpy_kj_per_mol": 344.0}
{"bond": "C-C", "radicals_formed": "C[CH]N + CS(=O)(=O)CN[C]=O", "bond_dissociation_enthalpy_kj_per_mol": 356.4}
{"bond": "C-H", "radicals_formed": "CC(N)C(=O)N[CH]S(C)(=O)=O + [H]", "bond_dissociation_enthalpy_kj_per_mol": 391.3}
{"bond": "C-N", "radicals_formed": "CC(N)[C]=O + CS(=O)(=O)C[NH]", "bond_dissociation_enthalpy_kj_per_mol": 418.0}
{"bond": "N-H", "radicals_formed": "CC([NH])C(=O)NCS(C)(=O)=O + [H]", "bond_dissociation_enthalpy_kj_per_mol": 423.1}
{"bond": "C-N", "radicals_formed": "CC(N)C([NH])=O + [CH2]S(C)(=O)=O", "bond_dissociation_enthalpy_kj_per_mol": 426.4}
{"bond": "C-H", "radicals_formed": "[CH2]C(N)C(=O)NCS(C)(=O)=O + [H]", "bond_dissociation_enthalpy_kj_per_mol": 428.4}
{"bond": "C-H", "radicals_formed": "[CH2]S(=O)(=O)CNC(=O)C(C)N + [H]", "bond_dissociation_enthalpy_kj_per_mol": 435.5}
{"bond": "N-H", "radicals_formed": "CC(N)C(=O)[N]CS(C)(=O)=O + [H]", "bond_dissociation_enthalpy_kj_per_mol": 471.9}

CC(=O)c1cc(Br)cc(CN)c1

{"bond": "C-N", "radicals_formed": "[CH2]c1cc(Br)cc(C(C)=O)c1 + [NH2]", "bond_dissociation_enthalpy_kj_per_mol": 309.4}
{"bond": "C-H", "radicals_formed": "CC(=O)c1cc(Br)cc([CH]N)c1 + [H]", "bond_dissociation_enthalpy_kj_per_mol": 336.6}
{"bond": "C-Br", "radicals_formed": "CC(=O)c1c[c]cc(CN)c1 + [Br]", "bond_dissociation_enthalpy_kj_per_mol": 342.7}
{"bond": "C-C", "radicals_formed": "[CH3] + NCc1cc(Br)cc([C]=O)c1", "bond_dissociation_enthalpy_kj_per_mol": 357.6}
{"bond": "C-C", "radicals_formed": "CC(=O)c1c[c]cc(Br)c1 + [CH2]N", "bond_dissociation_enthalpy_kj_per_mol": 401.6}
{"bond": "C-H", "radicals_formed": "[CH2]C(=O)c1cc(Br)cc(CN)c1 + [H]", "bond_dissociation_enthalpy_kj_per_mol": 404.5}
{"bond": "C-C", "radicals_formed": "C[C]=O + NCc1c[c]cc(Br)c1", "bond_dissociation_enthalpy_kj_per_mol": 408.3}
{"bond": "N-H", "radicals_formed": "CC(=O)c1cc(Br)cc(C[NH])c1 + [H]", "bond_dissociation_enthalpy_kj_per_mol": 418.6}
{"bond": "C-H", "radicals_formed": "CC(=O)c1[c]c(CN)cc(Br)c1 + [H]", "bond_dissociation_enthalpy_kj_per_mol": 471.5}
{"bond": "C-H", "radicals_formed": "CC(=O)c1[c]c(Br)cc(CN)c1 + [H]", "bond_dissociation_enthalpy_kj_per_mol": 474.0}
{"bond": "C-H", "radicals_formed": "CC(=O)c1cc(Br)[c]c(CN)c1 + [H]", "bond_dissociation_enthalpy_kj_per_mol": 477.2}

C=CC1CCOCC1

{"bond": "C-H", "radicals_formed": "C=C[C]1CCOCC1 + [H]", "bond_dissociation_enthalpy_kj_per_mol": 350.4}
{"bond": "C-H", "radicals_formed": "C=CC1C[CH]OCC1 + [H]", "bond_dissociation_enthalpy_kj_per_mol": 408.1}
{"bond": "C-C", "radicals_formed": "[CH]=C + [CH]1CCOCC1", "bond_dissociation_enthalpy_kj_per_mol": 418.0}
{"bond": "C-H", "radicals_formed": "C=CC1[CH]COCC1 + [H]", "bond_dissociation_enthalpy_kj_per_mol": 421.6}
{"bond": "C-H", "radicals_formed": "C=[C]C1CCOCC1 + [H]", "bond_dissociation_enthalpy_kj_per_mol": 451.8}
{"bond": "C-H", "radicals_formed": "[CH]=CC1CCOCC1 + [H]", "bond_dissociation_enthalpy_kj_per_mol": 464.7}